Calculated electron affinities of radicals (gas phase, 298.15 K, machine-learned potential, ±0.02 eV):

radical                            anion                               electron affinity (eV)
[CH2]C(=O)OCC=CC(=O)C[N+](=O)[O-]  [CH2-]C(=O)OCC=CC(=O)C[N+](=O)[O-]  2.405
CC(C)(C)[CH]C(=O)C=CCBr            CC(C)(C)[CH-]C(=O)C=CCBr            2.315
CC(C)(C)[CH]C(=O)C=CCC(=O)O        CC(C)(C)[CH-]C(=O)C=CCC(=O)O        3.107
CC(C)(C)CC(=O)C=C[CH]C(=O)O        CC(C)(C)CC(=O)C=C[CH-]C(=O)O        2.654
CC(C)(C)CC(=O)C=CCC([O])=O         CC(C)(C)CC(=O)C=CCC(=O)[O-]         3.926
CC(C)(C)[CH]C(=O)C=CCC(F)(F)F      CC(C)(C)[CH-]C(=O)C=CCC(F)(F)F      2.385
CC(C)(C)[CH]C(=O)C=CCC1CC1         CC(C)(C)[CH-]C(=O)C=CCC1CC1         2.012
CC(C)(C)[CH]C(=O)C=CCCc1ccccc1     CC(C)(C)[CH-]C(=O)C=CCCc1ccccc1     2.201